## Bond dissociation enthalpy by substituent (calculated, gas phase, 298.15 K, from a machine-learned potential, ±0.4 kcal/mol)

substituent,molecule,product,bond dissociation enthalpy (kcal/mol)
methyl,CC(O)CF,C[CH]CF + [OH],96.8
H,OCCF,[OH] + [CH2]CF,95.5
methoxy,COC(O)CF,CO[CH]CF + [OH],97.3
cyano,N#CC(O)CF,N#C[CH]CF + [OH],85.9
methoxymethyl,COCC(O)CF,COC[CH]CF + [OH],97.8
cyclobutyl,OC(CF)C1CCC1,[OH] + FC[CH]C1CCC1,96.0
mercapto,OC(S)CF,[OH] + FC[CH]S,89.7

substituent,molecule,product,bond dissociation enthalpy (kcal/mol)
ethynyl,C#CCCCC#N,C#C[CH2] + [CH2]CC#N,80.3
4-nitrophenyl,N#CCCCc1ccc([N+](=O)[O-])cc1,[CH2]CC#N + [CH2]c1ccc([N+](=O)[O-])cc1,78.9
cyanomethyl,N#CCCCCC#N,[CH2]CC#N + [CH2]CC#N,92.0
methoxycarbonyl,COC(=O)CCCC#N,[CH2]C(=O)OC + [CH2]CC#N,88.3
bromo,N#CCCCBr,[CH2]CC#N + [CH2]Br,91.2
H,CCCC#N,[CH3] + [CH2]CC#N,91.3
dimethylamino,CN(C)CCCC#N,[CH2]N(C)C + [CH2]CC#N,83.5
acetamido,CC(=O)NCCCC#N,[CH2]NC(C)=O + [CH2]CC#N,85.9
carboxy,N#CCCCC(=O)O,[CH2]CC#N + [CH2]C(=O)O,88.1
2-oxopropyl,CC(=O)CCCCC#N,[CH2]CC(C)=O + [CH2]CC#N,91.7
methyl,CCCCC#N,[CH2]C + [CH2]CC#N,90.3
allyl,C=CCCCCC#N,[CH2]CC=C + [CH2]CC#N,91.2
methylsulfonyl,CS(=O)(=O)CCCC#N,[CH2]S(C)(=O)=O + [CH2]CC#N,94.0
carbamoyl,N#CCCCC(N)=O,[CH2]CC#N + [CH2]C(N)=O,89.3
formyl,N#CCCCC=O,[CH2]CC#N + [CH2]C=O,84.9
vinyl,C=CCCCC#N,[CH2]C=C + [CH2]CC#N,76.8
carboxymethyl,N#CCCCCC(=O)O,[CH2]CC#N + [CH2]CC(=O)O,90.6
methylsulfinyl,CS(=O)CCCC#N,[CH2]S(C)=O + [CH2]CC#N,91.4

substituent,molecule,product,bond dissociation enthalpy (kcal/mol)
benzyl,CC(C)(C)CCCc1ccccc1,CC(C)(C)C[CH]Cc1ccccc1 + [H],98.2
sulfooxy,CC(C)(C)CCOS(=O)(=O)O,CC(C)(C)C[CH]OS(=O)(=O)O + [H],98.7
bromo,CC(C)(C)CCBr,CC(C)(C)C[CH]Br + [H],97.9
H,CCC(C)(C)C,[CH2]CC(C)(C)C + [H],100.7
cyano,CC(C)(C)CCC#N,CC(C)(C)C[CH]C#N + [H],91.9
dimethylamino,CN(C)CCC(C)(C)C,CN(C)[CH]CC(C)(C)C + [H],91.0
amino,CC(C)(C)CCN,CC(C)(C)C[CH]N + [H],91.0
carboxy,CC(C)(C)CCC(=O)O,CC(C)(C)C[CH]C(=O)O + [H],92.7
methoxymethyl,COCCCC(C)(C)C,COC[CH]CC(C)(C)C + [H],99.2
acetoxy,CC(=O)OCCC(C)(C)C,CC(=O)O[CH]CC(C)(C)C + [H],96.6
hydroxymethyl,CC(C)(C)CCCO,CC(C)(C)C[CH]CO + [H],98.3
allyl,C=CCCCC(C)(C)C,C=CC[CH]CC(C)(C)C + [H],98.6
2-oxopropyl,CC(=O)CCCC(C)(C)C,CC(=O)C[CH]CC(C)(C)C + [H],98.1